**Computed bonds broken and formed (isolated molecules, 298.15 K, bond dissociation enthalpies in kcal/mol, from a machine-learned potential, ±0.5 kcal/mol)**

NC(CCl)C[N+](=O)[O-] + Cl -> NC(CCl)CCl + O=[NH+][O-]; broken C-N in NC(CCl)C[N+](=O)[O-] 61.0, Cl-H in Cl 103.0; formed C-Cl in NC(CCl)CCl 85.0, N-H in O=[NH+][O-] 70.4; ΔH 164.0 - 155.4 = 8.6 kcal/mol